Tautomers (calculated, gas phase, 298.15 K, from a machine-learned potential, ±0.5 kcal/mol)

| tautomer A | tautomer B | ΔH (A to B) (kcal/mol) | ΔG (A to B) (kcal/mol) |
| --- | --- | --- | --- |
| CC(O)=NN1C=CNC=C1 | CC(=O)NN1C=CNC=C1 | -6.1 | -6.8 |
| C=C(O)NN1C=CNC=C1 | CC(=O)NN1C=CNC=C1 | -21.3 | -22.2 |
| C=C(O)OC=CC(F)=CO | CC(=O)OC=CC(F)C=O | -27.1 | -28.2 |
| CC(=O)OC=CC(F)=CO | CC(=O)OC=CC(F)C=O | -1.3 | -1.9 |
| C=C(O)OC=CC(F)C=O | CC(=O)OC=CC(F)C=O | -25.9 | -26.4 |
| CN(C)C=NC(O)=CCCl | CN(C)C=NC(=O)CCCl | -16.8 | -17.1 |